## Electron affinities of radicals (calculated, gas phase, 298.15 K, ±0.5 kcal/mol)

radical	anion	electron affinity (kcal/mol)
[S]c1ncc(Br)cn1	[S-]c1ncc(Br)cn1	69.9
[C]#CCNC(=O)CC#C	[C-]#CCNC(=O)CC#C	78.0
C#CC[N]C(=O)CC#C	C#CC[N-]C(=O)CC#C	73.0
C#C[CH]C(=O)NCC#C	C#C[CH-]C(=O)NCC#C	47.4
[C]#CCC(=O)NCC#C	[C-]#CCC(=O)NCC#C	81.2